Electron affinities of radicals, calculated (isolated molecules, 298.15 K, ±2 kJ/mol)

| radical | anion | electron affinity (kJ/mol) |
| --- | --- | --- |
| CC(C)(C)[CH]C(=O)CC(O)CF | CC(C)(C)[CH-]C(=O)CC(O)CF | 242 |
| CC(C)(C)CC(=O)[CH]C(O)CF | CC(C)(C)CC(=O)[CH-]C(O)CF | 241 |
| CC(C)(C)CC(=O)CC([O])CF | CC(C)(C)CC(=O)CC([O-])CF | 264 |
| CC(C)(C)C([N]C(=O)c1ccccc1)C1CC1 | CC(C)(C)C([N-]C(=O)c1ccccc1)C1CC1 | 290 |